**Deprotonation enthalpies (calculated, gas phase, 298.15 K, machine-learned potential, ±0.5 kcal/mol)**

**C#Cc1cc(Cl)[nH]n1**

ion formed: atom, deprotonation enthalpy (kcal/mol)
- C#Cc1cc(Cl)[n-]n1: N, 335.4
- [C-]#Cc1cc(Cl)[nH]n1: C, 369.9

**CC(=O)Nc1cc(NC(C)=O)[nH]n1**

- CC(=O)[N-]c1cc(NC(C)=O)n[nH]1: N, 335.2
- CC(=O)Nc1cc(NC(C)=O)[n-]n1: N, 341.3
- CC(=O)[N-]c1cc(NC(C)=O)[nH]n1: N, 352.3
- [CH2-]C(=O)Nc1cc(NC(C)=O)n[nH]1: C, 357.3
- [CH2-]C(=O)Nc1cc(NC(C)=O)[nH]n1: C, 370.1